Electron affinities of radicals (calculated, gas phase, 298.15 K, from a machine-learned potential, ±0.02 eV):

radical: anion | electron affinity (eV)
- [CH2]C(=O)NCCC(C)N(C)C: [CH2-]C(=O)NCCC(C)N(C)C | 1.504
- [CH2]C(=O)NCCC(C)OC(C)=O: [CH2-]C(=O)NCCC(C)OC(C)=O | 1.511
- [CH2]C(=O)NCCC(C)c1ccccc1: [CH2-]C(=O)NCCC(C)c1ccccc1 | 1.687
- [CH2]C(=O)OC(C)CCC(C)C: [CH2-]C(=O)OC(C)CCC(C)C | 1.814
- [CH2]C(=O)NCCC(C)[N+](=O)[O-]: [CH2-]C(=O)NCCC(C)[N+](=O)[O-] | 1.929
- [CH2]C(=O)NCCC(C)O: [CH2-]C(=O)NCCC(C)O | 1.938
- [CH2]C(=O)OC(C)CCNC(C)=O: [CH2-]C(=O)OC(C)CCNC(C)=O | 2.332
- CC(=O)[N]CCC(C)N(C)C: CC(=O)[N-]CCC(C)N(C)C | 2.641
- CC(=O)[N]CCC(C)OC(C)=O: CC(=O)[N-]CCC(C)OC(C)=O | 2.743
- CC(=O)[N]CCC(C)c1ccccc1: CC(=O)[N-]CCC(C)c1ccccc1 | 2.821
- CC(=O)NCCC(C)[O]: CC(=O)NCCC(C)[O-] | 2.886
- CC(=O)[N]CCC(C)O: CC(=O)[N-]CCC(C)O | 3.074
- CC(=O)[N]CCC(C)[N+](=O)[O-]: CC(=O)[N-]CCC(C)[N+](=O)[O-] | 3.169